## Bond dissociation enthalpies, calculated (isolated molecules, 298.15 K, ±0.5 kcal/mol)

### CC(=O)OCC=CC1CO1

bond,radicals formed,bond dissociation enthalpy (kcal/mol)
C-C,[CH3] (methyl radical) + O=[C]OCC=CC1CO1,93.7
C-O,C[C]=O (acetyl radical) + [O]CC=CC1CO1,99.5
C-O,CC([O])=O + [CH2]C=CC1CO1,72.2
C-C,[CH2]OC(C)=O + [CH]=CC1CO1,100.7
C-C,[CH]=CCOC(C)=O + [CH]1CO1,107.8
C-H,[CH2]C(=O)OCC=CC1CO1 + [H] (hydrogen atom),98.6
C-H,CC(=O)O[CH]C=CC1CO1 + [H] (hydrogen atom),82.0
C-H,CC(=O)OC[C]=CC1CO1 + [H] (hydrogen atom),110.5
C-H,CC(=O)OCC=[C]C1CO1 + [H] (hydrogen atom),109.5
C-H,CC(=O)OCC=C[C]1CO1 + [H] (hydrogen atom),92.4
C-H,CC(=O)OCC=CC1[CH]O1 + [H] (hydrogen atom),104.1

### CC(=O)OCC=CC=O

bond,radicals formed,bond dissociation enthalpy (kcal/mol)
C-C,[CH3] (methyl radical) + O=[C]OCC=CC=O,95.5
C-O,C[C]=O (acetyl radical) + [O]CC=CC=O,100.1
C-O,CC([O])=O + [CH2]C=CC=O,70.7
C-C,[CH2]OC(C)=O + [CH]=CC=O,101.2
C-C,[CH]=CCOC(C)=O + [CH]=O (formyl radical),97.7
C-H,[CH2]C(=O)OCC=CC=O + [H] (hydrogen atom),98.5
C-H,CC(=O)O[CH]C=CC=O + [H] (hydrogen atom),80.1
C-H,CC(=O)OC[C]=CC=O + [H] (hydrogen atom),110.8
C-H,CC(=O)OCC=[C]C=O + [H] (hydrogen atom),110.5
C-H,CC(=O)OCC=C[C]=O + [H] (hydrogen atom),90.5

### CC(=O)OCC=CCCO

bond,radicals formed,bond dissociation enthalpy (kcal/mol)
C-C,[CH3] (methyl radical) + O=[C]OCC=CCCO,95.4
C-O,C[C]=O (acetyl radical) + [O]CC=CCCO,101.5
C-O,CC([O])=O + [CH2]C=CCCO,75.3
C-C,[CH2]OC(C)=O + [CH]=CCCO,101.6
C-C,[CH]=CCOC(C)=O + [CH2]CO,103.9
C-C,[CH2]C=CCOC(C)=O + [CH2]O,74.3
C-O,[CH2]CC=CCOC(C)=O + [OH] (hydroxyl radical),96.8
C-H,[CH2]C(=O)OCC=CCCO + [H] (hydrogen atom),99.8
C-H,CC(=O)O[CH]C=CCCO + [H] (hydrogen atom),86.0
C-H,CC(=O)OC[C]=CCCO + [H] (hydrogen atom),111.1
C-H,CC(=O)OCC=[C]CCO + [H] (hydrogen atom),109.5
C-H,CC(=O)OCC=C[CH]CO + [H] (hydrogen atom),88.7
C-H,CC(=O)OCC=CC[CH]O + [H] (hydrogen atom),94.1
O-H,CC(=O)OCC=CCC[O] + [H] (hydrogen atom),107.5

### CC(=O)OCC=CCF

bond,radicals formed,bond dissociation enthalpy (kcal/mol)
C-C,[CH3] (methyl radical) + O=[C]OCC=CCF,93.9
C-O,C[C]=O (acetyl radical) + [O]CC=CCF,99.4
C-O,CC([O])=O + [CH2]C=CCF,73.6
C-C,[CH2]OC(C)=O + [CH]=CCF,100.6
C-C,[CH]=CCOC(C)=O + [CH2]F,102.6
C-F,[CH2]C=CCOC(C)=O + [F] (fluorine atom),97.2
C-H,[CH2]C(=O)OCC=CCF + [H] (hydrogen atom),98.9
C-H,CC(=O)O[CH]C=CCF + [H] (hydrogen atom),83.3
C-H,CC(=O)OC[C]=CCF + [H] (hydrogen atom),110.3
C-H,CC(=O)OCC=[C]CF + [H] (hydrogen atom),110.3
C-H,CC(=O)OCC=C[CH]F + [H] (hydrogen atom),84.1